Deprotonation enthalpies (computed, isolated molecules, 298.15 K, machine-learned potential, ±2 kJ/mol):

c1cc2nc[nH]c2cn1:

| ion formed | atom | deprotonation enthalpy (kJ/mol) |
| --- | --- | --- |
| c1cc2nc[n-]c2cn1 | N | 1397 |

c1cc2nc[nH]c2nn1:

| ion formed | atom | deprotonation enthalpy (kJ/mol) |
| --- | --- | --- |
| c1cc2nc[n-]c2nn1 | N | 1386 |